**Computed proton affinity by substituent (isolated molecules, 298.15 K, ±0.6 kcal/mol)**

| substituent | molecule | product | proton affinity (kcal/mol) |
| --- | --- | --- | --- |
| cyano | C#Cc1ccc2ccc(C#N)nc2c1 | C#Cc1ccc2ccc(C#N)[nH+]c2c1 | 214.5 |
| methylsulfonyl | C#Cc1ccc2ccc(S(C)(=O)=O)nc2c1 | C#Cc1ccc2ccc(S(C)(=O)=O)[nH+]c2c1 | 220.1 |
| chloro | C#Cc1ccc2ccc(Cl)nc2c1 | C#Cc1ccc2ccc(Cl)[nH+]c2c1 | 220.5 |
| mercapto | C#Cc1ccc2ccc(S)nc2c1 | C#Cc1ccc2ccc(S)[nH+]c2c1 | 224.3 |
| acetyl | C#Cc1ccc2ccc(C(C)=O)nc2c1 | C#Cc1ccc2ccc(C(C)=O)[nH+]c2c1 | 226.1 |
| acetoxy | C#Cc1ccc2ccc(OC(C)=O)nc2c1 | C#Cc1ccc2ccc(OC(C)=O)[nH+]c2c1 | 229.1 |
| vinyl | C#Cc1ccc2ccc(C=C)nc2c1 | C#Cc1ccc2ccc(C=C)[nH+]c2c1 | 229.8 |
| phenyl | C#Cc1ccc2ccc(-c3ccccc3)nc2c1 | C#Cc1ccc2ccc(-c3ccccc3)[nH+]c2c1 | 232.3 |